## Calculated bonds broken and formed (gas phase, 298.15 K, bond dissociation enthalpies in kJ/mol, from a machine-learned potential, ±2 kJ/mol)

FC(F)(F)c1ccc2ccc(Cl)cc2n1 + chloromethane, CCl → methane, C + FC(F)(F)c1cc(Cl)c2ccc(Cl)cc2n1; broken H-C in FC(F)(F)c1ccc2ccc(Cl)cc2n1 473.8, C-Cl in chloromethane, CCl 349.7; formed H-C in methane, C 438.0, C-Cl in FC(F)(F)c1cc(Cl)c2ccc(Cl)cc2n1 403.6; ΔH 823.5 - 841.6 = -18.1 kJ/mol

C#Cc1ccnc(Cl)c1 + chlorine, ClCl → hydrogen chloride, Cl + C#Cc1ccnc(Cl)c1Cl; broken H-C in C#Cc1ccnc(Cl)c1 484.3, Cl-Cl in chlorine, ClCl 242.0; formed H-Cl in hydrogen chloride, Cl 431.1, C-Cl in C#Cc1ccnc(Cl)c1Cl 402.3; ΔH 726.3 - 833.4 = -107.1 kJ/mol